**Isomers, computed (isolated molecules, 298.15 K)**

C13H17NO (±0.7 kcal/mol):

{"isomer": "C[C@H]1CCN(Cc2ccccc2)C(=O)C1", "enthalpy_above_the_lowest_of_these_kcal_per_mol": 0.0}
{"isomer": "CCc1cccc(/C=C/CNC(C)=O)c1", "enthalpy_above_the_lowest_of_these_kcal_per_mol": 10.8}
{"isomer": "C=CCC(=O)N(C)Cc1ccc(C)cc1", "enthalpy_above_the_lowest_of_these_kcal_per_mol": 21.6}
{"isomer": "O=C(c1ccccc1)N1CCCCCC1", "enthalpy_above_the_lowest_of_these_kcal_per_mol": 7.9}
{"isomer": "Cc1ccc(CC(=O)[C@H]2CCNC2)cc1", "enthalpy_above_the_lowest_of_these_kcal_per_mol": 18.2}

C10H19NO2 (±0.2 kcal/mol):

{"isomer": "CO/C(CC1CCC1)=N\\CCCO", "enthalpy_above_the_lowest_of_these_kcal_per_mol": 4.2}
{"isomer": "CO/C(CC1CCC1)=N/CCCO", "enthalpy_above_the_lowest_of_these_kcal_per_mol": 0.0}

C13H17N2O2PS (±0.8 kcal/mol):

{"isomer": "C[C@H](CCO)C(=O)c1cc(P(C)C)cc2snnc12", "enthalpy_above_the_lowest_of_these_kcal_per_mol": 14.1}
{"isomer": "CP(C)N(CS(C)(=O)=O)c1cncc2ccccc12", "enthalpy_above_the_lowest_of_these_kcal_per_mol": 0.0}